Calculated geometry (gas phase, Å, at the energy minimum)

CCOc1ccc(S(=O)(=O)NCN)nn1, C7H12N4O3S

27
CCOc1ccc(S(=O)(=O)NCN)nn1 C7H12N4O3S
N 1.08 -0.79 4.51
C 0.08 0.41 -1.72
C 1.28 -1.32 -0.63
H 0.68 0.10 2.69
C 1.21 -0.45 -1.67
C 0.15 -0.46 3.47
H 2.10 -2.01 -0.49
H -1.53 -1.47 2.65
H -1.15 2.72 -1.87
O -0.63 -3.51 1.29
H 1.96 -0.38 -2.45
O 1.55 -2.60 2.05
N -0.55 -1.62 2.87
H 0.62 -1.31 5.24
O 0.02 1.26 -2.74
S 0.19 -2.41 1.67
H -0.63 0.18 3.86
H -0.03 3.58 -3.94
C -1.12 2.14 -2.79
H -0.90 2.39 -4.91
C 0.22 -1.27 0.30
H 1.81 -1.38 4.13
N -0.88 0.41 -0.81
H -1.78 3.69 -4.09
H -2.03 1.54 -2.83
N -0.80 -0.45 0.22
C -0.94 3.00 -4.01

Rotational constants (GHz): 1.246, 0.256, 0.240

CC(C)(C)[C@@]1(O)C[C@@H](F)C[C@@H](O)[C@@H]2CNC[C@@H]21, C13H24FNO2

41
CC(C)(C)[C@@]1(O)C[C@@H](F)C[C@@H](O)[C@@H]2CNC[C@@H]21 C13H24FNO2
H -2.80 -2.33 -1.55
H 3.61 -0.35 -0.64
H 0.80 3.02 0.85
H -0.69 -3.43 -1.43
H 0.75 3.70 -0.77
C 0.46 2.83 -0.17
H 0.39 -2.07 -1.71
C -1.21 -1.71 -0.25
C -0.14 0.54 -0.87
H -1.52 3.44 -0.35
H 3.28 0.30 1.56
H 0.06 -0.09 -1.73
H 2.70 1.94 1.76
H -3.10 -0.78 -0.78
H -1.10 1.93 -2.23
C 2.38 1.11 -0.20
H -2.36 -3.38 0.47
H -1.49 1.19 1.01
H 0.18 -1.40 2.03
C -0.56 -0.39 0.32
H -2.25 1.18 -1.10
H -1.97 -0.90 -2.14
C 0.60 -0.77 1.26
H -1.10 -2.90 1.59
C 1.05 1.54 -0.77
H 1.37 -1.32 0.73
H 3.11 1.88 -0.49
C -0.17 -2.60 -0.95
H 1.26 1.76 -1.82
O -1.57 0.23 1.12
C -1.84 -2.52 0.89
C 1.21 0.42 1.97
N -0.99 2.59 -0.18
O 2.71 -0.10 -0.88
C 2.46 0.97 1.32
C -1.24 1.56 -1.20
H 0.46 1.19 2.11
C -2.33 -1.39 -1.24
H -2.56 -1.92 1.44
F 1.58 0.03 3.27
H 0.54 -3.02 -0.24

Rotational constants (GHz): 0.594, 0.443, 0.373